Relaxed molecules: calculated positions (Å); atoms in no particular order

Positions:
H1 2.072 1.447 -0.454
H2 -2.597 2.512 1.368
H3 -0.375 -2.565 0.115
C4 0.992 -1.101 -0.661
H5 -0.391 1.265 -0.930
H6 1.166 -0.590 -1.610
C7 -0.965 1.652 1.131
C8 1.427 1.232 0.384
H9 -2.020 -1.961 -1.380
C10 0.743 -0.088 0.421
H11 0.549 -0.482 1.410
C12 -0.150 -2.079 -0.840
C13 -0.055 1.151 0.087
H14 0.137 -2.853 -1.557
O15 -0.774 1.579 2.321
O16 -2.073 2.221 0.612
H17 1.696 1.688 1.325
H18 1.897 -1.667 -0.429
O19 -1.280 -1.357 -1.312

Bonds of each atom but hydrogen, with their lengths:
C4: H6 1.092, C10 1.503, C12 1.514, H18 1.092
C7: C13 1.473, O15 1.207, O16 1.349
C8: H1 1.079, C10 1.487, C13 1.514, H17 1.080
C10: C4 1.503, C8 1.487, H11 1.082, C13 1.511
C12: H3 1.095, C4 1.514, H14 1.093, O19 1.422
C13: H5 1.077, C7 1.473, C8 1.514, C10 1.511
O15: C7 1.207
O16: H2 0.965, C7 1.349
O19: H9 0.958, C12 1.422

Double bond: C7=O15

SMILES: O=C(O)[C@H]1C[C@@H]1CCO

Atoms in the order of the SMILES: O15, C7, O16, C13, C8, C10, C4, C12, O19

---

Positions:
B1 -1.415 0.710 2.122
C2 1.367 -1.046 -1.254
H3 1.109 -1.328 1.318
H4 0.250 -0.497 -4.406
H5 2.266 -1.318 -0.717
O6 -2.383 -0.232 1.925
H7 -0.634 -1.578 1.263
C8 -0.956 -0.433 -1.240
O9 -1.698 1.879 2.732
N10 -0.079 0.370 1.639
C11 0.236 -0.579 -3.328
H12 -3.221 0.066 2.285
C13 -0.936 -0.322 -2.624
H14 2.737 1.525 1.430
H15 -0.896 2.427 2.771
C16 0.940 1.263 1.772
H17 -1.871 -0.246 -0.692
C18 1.388 -0.944 -2.641
O19 2.109 0.809 1.284
H20 2.301 -1.145 -3.183
O21 0.853 2.368 2.280
C22 0.171 -0.914 0.960
H23 -1.836 -0.043 -3.153
C24 0.198 -0.793 -0.542

Bonds of each atom but hydrogen, with their lengths:
B1: O6 1.365, O9 1.349, N10 1.461
C2: H5 1.082, C18 1.391, C24 1.392
O6: B1 1.365, H12 0.960
C8: C13 1.389, H17 1.083, C24 1.396
O9: B1 1.349, H15 0.972
N10: B1 1.461, C16 1.361, C22 1.474
C11: H4 1.081, C13 1.391, C18 1.390
C13: C8 1.389, C11 1.391, H23 1.081
C16: N10 1.361, O19 1.346, O21 1.219
C18: C2 1.391, C11 1.390, H20 1.081
O19: H14 0.964, C16 1.346
O21: C16 1.219
C22: H3 1.086, H7 1.087, N10 1.474, C24 1.507
C24: C2 1.392, C8 1.396, C22 1.507

Double bond: C16=O21
Aromatic bonds: C2:C18, C2:C24, C8:C13, C8:C24, C11:C13, C11:C18

SMILES: O=C(O)N(Cc1ccccc1)B(O)O

Atoms in the order of the SMILES: O21, C16, O19, N10, C22, C24, C8, C13, C11, C18, C2, B1, O6, O9

---

Positions:
C1 -0.392 -0.052 1.191
H2 -1.903 0.684 -0.198
H3 0.448 0.336 -1.865
H4 -0.987 -0.677 -1.907
C5 -0.296 2.025 -0.156
H6 1.456 -1.691 -1.089
C7 0.900 -0.777 0.829
H8 1.194 -1.516 1.572
H9 1.714 -0.055 0.729
H10 -0.280 0.670 2.001
C11 0.573 -1.381 -0.535
H12 -0.056 -2.263 -0.394
C13 -0.215 -0.274 -1.255
C14 -0.814 0.607 -0.143
H15 -0.719 2.669 0.638
H16 -1.149 -0.775 1.499
O17 0.526 2.469 -0.918

Bonds of each atom but hydrogen, with their lengths:
C1: C7 1.525, H10 1.091, C14 1.547, H16 1.091
C5: C14 1.510, H15 1.106, O17 1.206
C7: C1 1.525, H8 1.088, H9 1.093, C11 1.527
C11: H6 1.088, C7 1.527, H12 1.092, C13 1.538
C13: H3 1.088, H4 1.088, C11 1.538, C14 1.540
C14: C1 1.547, H2 1.093, C5 1.510, C13 1.540
O17: C5 1.206

Double bond: C5=O17

SMILES: O=CC1CCCC1

Atoms in the order of the SMILES: O17, C5, C14, C1, C7, C11, C13